Calculated positions (Å) and forces (eV/Å, ±0.009), distorted molecules. Atoms in the order of the SMILES, hydrogens last

Nc1ccc([C@H]2CC[C@H](CO)C2=O)cc1

Energy above the relaxed shape: 6.30 eV

N1: at (0.50, -4.78, -1.41); force (-4.28, -19.48, -0.64)
C2: at (0.42, -3.67, -1.14); force (2.66, 20.57, 1.84)
C3: at (-0.64, -2.87, -0.70); force (-4.79, -4.92, 2.11)
C4: at (-0.73, -1.62, -0.27); force (4.94, 1.41, -2.73)
C5: at (0.42, -0.87, -0.62); force (0.80, 4.91, 2.20)
C6: at (0.46, 0.66, -0.23); force (-5.40, -0.63, -1.80)
C7: at (-0.51, 1.60, -1.11); force (4.96, -0.08, -2.92)
C8: at (-0.64, 2.91, -0.44); force (5.22, -2.45, 4.59)
C9: at (-0.86, 2.37, 1.08); force (-1.37, -0.76, -0.55)
C10: at (-0.42, 3.23, 2.28); force (-2.57, 3.08, -1.99)
O11: at (-0.82, 2.76, 3.51); force (1.36, -1.56, -0.01)
C12: at (0.04, 1.15, 1.08); force (0.72, -3.28, 3.89)
O13: at (0.37, 0.49, 2.12); force (-1.04, 2.33, -1.94)
C14: at (1.62, -1.30, -1.14); force (-9.12, -9.19, -0.13)
C15: at (1.53, -2.77, -1.48); force (1.41, 1.35, 0.92)
H16: at (-0.19, -5.47, -0.84); force (1.80, 2.09, -2.04)
H17: at (1.29, -5.30, -1.58); force (2.08, -0.41, -0.61)
H18: at (-1.60, -3.41, -0.34); force (1.38, 0.01, -0.94)
H19: at (-1.54, -1.15, 0.12); force (-2.17, 0.84, 1.10)
H20: at (1.35, 1.01, -0.47); force (4.28, 1.48, -0.66)
H21: at (-1.37, 1.12, -1.31); force (-3.36, -1.56, -0.24)
H22: at (-0.03, 1.70, -2.16); force (-0.69, -0.05, 1.56)
H23: at (-1.40, 3.45, -0.73); force (-4.07, 3.16, -1.69)
H24: at (0.35, 3.51, -0.45); force (-1.71, -0.90, -0.11)
H25: at (-1.99, 1.93, 1.19); force (2.59, 1.22, -0.17)
H26: at (-0.98, 4.21, 2.22); force (0.91, -0.76, -0.39)
H27: at (0.64, 3.44, 2.08); force (0.34, -0.07, 0.74)
H28: at (-0.34, 1.92, 3.48); force (-0.48, -0.34, 1.02)
H29: at (2.48, -0.93, -1.20); force (6.57, 3.83, -0.60)
H30: at (2.50, -3.22, -1.82); force (-0.99, 0.17, 0.16)

O=C/C=C/C=C/C=C/c1ccco1

Energy above the relaxed shape: 6.84 eV

O1: at (0.89, -0.84, 6.64); force (0.08, -0.47, 1.98)
C2: at (1.33, -0.50, 5.59); force (-1.83, 0.32, -2.30)
C3: at (0.41, -0.60, 4.34); force (0.53, 0.49, 2.97)
C4: at (0.98, -0.21, 3.21); force (-19.01, -6.01, -0.90)
C5: at (0.01, -0.47, 1.86); force (3.77, 4.20, 0.91)
C6: at (0.68, 0.08, 0.71); force (-13.99, -3.96, 1.00)
C7: at (-0.30, 0.16, -0.51); force (9.12, 1.19, 0.80)
C8: at (0.31, 0.33, -1.71); force (3.51, 3.20, 2.96)
C9: at (-0.43, 0.41, -2.86); force (1.57, -0.38, -2.67)
C10: at (0.05, 0.69, -4.13); force (-2.09, 0.61, -2.34)
C11: at (-1.13, 0.59, -5.07); force (0.16, -3.82, 11.34)
C12: at (-2.04, -0.12, -4.19); force (1.44, 2.99, -0.59)
O13: at (-1.69, -0.08, -2.83); force (0.62, 0.22, -2.68)
H14: at (2.35, -0.05, 5.48); force (-0.27, -0.28, -0.20)
H15: at (-0.72, -0.89, 4.60); force (2.82, 0.57, -1.00)
H16: at (1.80, -0.01, 3.06); force (14.88, 3.66, -2.43)
H17: at (-1.14, -0.45, 2.05); force (2.31, -0.50, -0.65)
H18: at (1.58, 0.32, 0.69); force (7.75, 2.01, -0.35)
H19: at (-1.16, -0.27, -0.45); force (-5.02, -1.98, 0.63)
H20: at (1.49, 0.91, -1.73); force (-3.66, -2.16, -0.12)
H21: at (1.03, 0.91, -4.58); force (-0.55, 0.09, 1.24)
H22: at (-1.20, 0.65, -6.01); force (-0.38, 0.60, -6.66)
H23: at (-3.06, -0.30, -4.18); force (-1.77, -0.58, -0.92)

O=C(/C=C(\O)CCl)CCCl

Energy above the relaxed shape: 0.30 eV

O1: at (0.64, 0.73, 1.36); force (0.06, -0.38, -1.60)
C2: at (0.53, 0.26, 0.19); force (0.99, 0.83, 1.80)
C3: at (-0.68, -0.31, -0.27); force (-0.82, -1.30, -2.75)
C4: at (-1.80, -0.38, 0.49); force (0.25, 0.64, 1.73)
O5: at (-1.80, 0.15, 1.75); force (-1.95, -1.21, -1.45)
C6: at (-3.12, -0.99, 0.14); force (0.28, 1.94, -0.61)
Cl7: at (-3.20, -1.60, -1.51); force (-0.05, -0.17, -0.07)
C8: at (1.72, 0.27, -0.75); force (0.07, -1.07, -0.21)
C9: at (2.95, 0.89, -0.10); force (-0.19, -0.19, 0.08)
Cl10: at (4.35, 0.84, -1.20); force (-0.16, -0.02, 0.15)
H11: at (-0.73, -0.76, -1.31); force (0.13, 0.71, 1.63)
H12: at (-0.94, 0.55, 1.87); force (1.47, 0.48, 0.31)
H13: at (-3.88, -0.19, 0.25); force (0.26, -0.51, -0.01)
H14: at (-3.32, -1.77, 0.82); force (-0.33, -1.04, 0.77)
H15: at (1.93, -0.81, -1.07); force (-0.19, 1.45, 0.40)
H16: at (1.44, 0.81, -1.67); force (0.12, -0.14, 0.20)
H17: at (2.79, 1.92, 0.20); force (-0.13, 0.35, -0.29)
H18: at (3.20, 0.39, 0.83); force (0.20, -0.37, -0.07)

CC(C)(C)C(=O)CCC=O

Energy above the relaxed shape: 1.35 eV

C1: at (-0.50, -1.63, -0.84); force (-3.65, 3.09, 1.41)
C2: at (0.65, -1.02, -0.08); force (0.94, 0.65, -2.00)
C3: at (0.69, -1.55, 1.28); force (5.25, -1.44, 1.37)
C4: at (1.94, -1.35, -0.92); force (-0.28, -1.18, 0.88)
C5: at (0.46, 0.49, -0.09); force (0.41, -0.19, -0.86)
O6: at (1.09, 1.15, -0.92); force (-0.94, 0.25, 1.09)
C7: at (-0.54, 1.07, 0.90); force (2.35, 3.36, -0.16)
C8: at (-1.02, 2.54, 0.42); force (0.86, -3.04, 2.73)
C9: at (-1.84, 2.46, -0.80); force (0.55, 0.50, 2.20)
O10: at (-2.24, 1.44, -1.27); force (-0.53, -1.53, -1.20)
H11: at (-0.45, -2.65, -0.80); force (0.28, -2.64, -0.20)
H12: at (-1.56, -1.36, -0.30); force (2.38, -0.59, -1.15)
H13: at (-0.62, -1.24, -1.84); force (0.20, -0.10, -0.27)
H14: at (0.96, -2.64, 1.28); force (-0.56, 0.75, -0.19)
H15: at (1.65, -1.13, 1.88); force (-2.15, -0.47, -1.11)
H16: at (-0.14, -1.43, 1.87); force (-2.01, 0.47, 1.22)
H17: at (2.04, -2.47, -0.89); force (-0.04, 1.11, -0.26)
H18: at (2.83, -0.95, -0.40); force (-0.24, 0.05, -0.33)
H19: at (1.89, -0.99, -1.96); force (-0.04, -0.16, 0.79)
H20: at (-1.36, 0.48, 1.01); force (-2.12, -1.73, 0.01)
H21: at (-0.04, 1.06, 1.92); force (-0.42, 0.43, -1.18)
H22: at (-0.16, 3.16, 0.34); force (0.75, 0.70, -0.50)
H23: at (-1.58, 2.94, 1.29); force (-0.14, 0.03, -0.81)
H24: at (-2.16, 3.42, -1.06); force (-0.81, 1.67, -1.48)